Isomers, calculated (gas phase, 298.15 K, machine-learned potential, ±1 kJ/mol)

C8H10BN3O3:

isomer	ΔH relative to the lowest isomer listed (kJ/mol)
O=C(Nc1cnccn1)[C@@H]1C[C@H]1B(O)O	0
O=C(Nc1cnccn1)[C@@H]1C[C@@H]1B(O)O	20

C10H15N3OS:

isomer	ΔH relative to the lowest isomer listed (kJ/mol)
CN[C@@H](C)O[C@@H]1C[C@@H]1/C=N/c1nccs1	0
CN[C@@H](C)O[C@@H]1C[C@@H]1/C=N\c1nccs1	16
CN[C@@H](C)O[C@H]1C[C@@H]1/C=N/c1nccs1	3
CN[C@@H](C)O[C@H]1C[C@@H]1/C=N\c1nccs1	6